Deprotonation enthalpies, computed (gas phase, 298.15 K, ±0.6 kcal/mol)

**C=COC(C=CC(=C)C)S(C)(=O)=O**

ion formed	atom	deprotonation enthalpy (kcal/mol)
C=CO[C-](C=CC(=C)C)S(C)(=O)=O	C	346.3
C=COC(C=CC(=C)C)S([CH2-])(=O)=O	C	362.2

**C=COC(C=CC(=C)C)S(C)=O**

ion formed	atom	deprotonation enthalpy (kcal/mol)
C=CO[C-](C=CC(=C)C)S(C)=O	C	351.2
C=COC(C=CC(=C)C)S([CH2-])=O	C	366.2

**C=COC(C=CC(=O)O)B(O)O**

ion formed	atom	deprotonation enthalpy (kcal/mol)
C=COC(C=CC(=O)[O-])B(O)O	O	325.5
C=COC(C=CC(=O)O)B([O-])O	O	348.0

**C=COC(C=CC(=O)O)c1cccs1**

ion formed	atom	deprotonation enthalpy (kcal/mol)
C=COC(C=CC(=O)[O-])c1cccs1	O	335.3